## Bond dissociation enthalpies, computed (gas phase, 298.15 K, machine-learned potential, ±3 kJ/mol)

### C=CC(N=C=O)c1ccc(Cl)cc1

bond: radicals formed, bond dissociation enthalpy (kJ/mol)
C-C: [CH]=C + O=C=N[CH]c1ccc(Cl)cc1, 344.0
C-N: C=C[CH]c1ccc(Cl)cc1 + [N]=C=O, 288.7
C-C: C=C[CH]N=C=O + Clc1cc[c]cc1, 349.1
C-Cl: C=CC(N=C=O)c1cc[c]cc1 + [Cl], 405.6
C-H: [CH]=CC(N=C=O)c1ccc(Cl)cc1 + [H], 469.5
C-H: C=[C]C(N=C=O)c1ccc(Cl)cc1 + [H], 459.6
C-H: C=C[C](N=C=O)c1ccc(Cl)cc1 + [H], 319.1
C-H: C=CC(N=C=O)c1[c]cc(Cl)cc1 + [H], 473.5
C-H: C=CC(N=C=O)c1c[c]c(Cl)cc1 + [H], 479.7

### CC(=O)CNC(=O)c1cccc(S(C)(=O)=O)c1

C-C: [CH3] + CS(=O)(=O)c1cccc(C(=O)NC[C]=O)c1, 365.1
C-C: C[C]=O + [CH2]NC(=O)c1cccc(S(C)(=O)=O)c1, 326.2
C-N: [CH2]C(C)=O + CS(=O)(=O)c1cccc(C([NH])=O)c1, 381.1
C-N: CC(=O)C[NH] + CS(=O)(=O)c1cccc([C]=O)c1, 413.4
C-C: CC(=O)CN[C]=O + CS(=O)(=O)c1c[c]ccc1, 427.4
C-S: CC(=O)CNC(=O)c1c[c]ccc1 + C[S](=O)=O, 345.8
C-S: CC(=O)CNC(=O)c1cccc([S](=O)=O)c1 + [CH3], 301.1
C-H: [CH2]C(=O)CNC(=O)c1cccc(S(C)(=O)=O)c1 + [H], 403.0
C-H: CC(=O)[CH]NC(=O)c1cccc(S(C)(=O)=O)c1 + [H], 343.1
N-H: CC(=O)C[N]C(=O)c1cccc(S(C)(=O)=O)c1 + [H], 455.2
C-H: CC(=O)CNC(=O)c1[c]ccc(S(C)(=O)=O)c1 + [H], 468.6
C-H: CC(=O)CNC(=O)c1c[c]cc(S(C)(=O)=O)c1 + [H], 474.0
C-H: CC(=O)CNC(=O)c1cc[c]c(S(C)(=O)=O)c1 + [H], 479.4
C-H: [CH2]S(=O)(=O)c1cccc(C(=O)NCC(C)=O)c1 + [H], 436.4
C-H: CC(=O)CNC(=O)c1[c]c(S(C)(=O)=O)ccc1 + [H], 472.2